## Conformers (calculated, gas phase, atoms numbered as in the SMILES, hydrogens last, machine-learned potential, ±0.1 kcal/mol)

### NS(=O)(=O)c1ncncc1S[C@@H]1CO[C@H]2CCOCC[C@H]21

conformer: shape | relative energy (kcal/mol)
1: H22-N1-S2-O3 -178°; N1-S2-C5-N6 -3°; C9-C10-S11-C12 93°; C10-S11-C12-C13 -77° | 0.00
2: H22-N1-S2-O3 -178°; N1-S2-C5-N6 -2°; C9-C10-S11-C12 -77°; C10-S11-C12-C13 66° | 0.51
3: H22-N1-S2-O3 -175°; N1-S2-C5-N6 8°; C9-C10-S11-C12 68°; C10-S11-C12-C13 -161° | 1.13
4: H22-N1-S2-O3 118°; N1-S2-C5-N6 122°; C9-C10-S11-C12 92°; C10-S11-C12-C13 -74° | 2.07
5: H22-N1-S2-O3 -13°; N1-S2-C5-N6 130°; C9-C10-S11-C12 68°; C10-S11-C12-C13 179° | 2.59

### NS(=O)(=O)c1ncncn1

1: H11-N1-S2-O3 51°; N1-S2-C5-N6 -169° | 0.00
2: H11-N1-S2-O3 -139°; N1-S2-C5-N6 180° | 1.77